Computed geometry (gas phase, Å, at the energy minimum)

O=C(NC1CCCCC1)c1ccc(S)c(/C=C\n2cnnn2)n1, C15H18N6OS

Rotational constants (GHz): 0.401, 0.154, 0.119

41
C15H18N6OS
O 2.8756 -0.2535 0.7153
C 1.7260 -0.5574 0.4273
N 0.9303 0.1284 -0.4076
C 1.2975 1.4153 -0.9725
C 1.0360 2.5422 0.0246
C 1.3757 3.8977 -0.5855
C 0.5955 4.1241 -1.8759
C 0.8553 2.9978 -2.8709
C 0.5244 1.6378 -2.2649
C 1.0861 -1.7822 1.0300
C 1.8388 -2.5968 1.8732
C 1.2198 -3.6868 2.4526
C -0.1253 -3.9431 2.1768
S -0.9894 -5.2872 2.9165
C -0.8038 -3.0741 1.3054
C -2.1975 -3.3328 0.9276
C -3.1027 -2.5036 0.3941
N -2.9597 -1.1186 0.1805
C -2.3611 -0.1426 0.8844
N -2.5126 0.9962 0.2562
N -3.2301 0.7007 -0.8675
N -3.5127 -0.5510 -0.9183
N -0.1909 -2.0187 0.7535
H -0.0147 -0.2056 -0.5092
H 2.3684 1.3716 -1.1835
H -0.0227 2.5148 0.3000
H 1.6230 2.3612 0.9261
H 2.4480 3.9396 -0.7996
H 1.1656 4.6911 0.1326
H -0.4735 4.1603 -1.6475
H 0.8619 5.0851 -2.3179
H 0.2707 3.1483 -3.7790
H 1.9091 3.0132 -3.1649
H 0.7494 0.8351 -2.9692
H -0.5478 1.5913 -2.0449
H 2.8721 -2.3464 2.0586
H 1.7669 -4.3336 3.1249
H 0.1011 -5.9008 3.3860
H -2.5398 -4.3524 1.0512
H -4.0627 -2.8704 0.0656
H -1.8504 -0.2944 1.8156

O=C(NC1CCCCC1)c1ccc2c(c1)COCCCC2, C18H25NO2

Rotational constants (GHz): 0.747, 0.122, 0.111

46
C18H25NO2
O 0.0126 -1.2237 2.7975
C -0.0467 -0.8968 1.6212
N -0.6171 -1.6855 0.6779
C -1.2225 -2.9634 1.0095
C -2.6243 -2.7811 1.5838
C -3.2625 -4.1297 1.8979
C -3.2987 -5.0167 0.6583
C -1.8999 -5.1956 0.0771
C -1.2498 -3.8494 -0.2273
C 0.5226 0.4008 1.1398
C 1.5047 1.0128 1.9158
C 2.0608 2.2069 1.4980
C 1.6600 2.8549 0.3203
C 0.6455 2.2585 -0.4429
C 0.1068 1.0377 -0.0213
C 0.0942 2.8249 -1.7274
O 0.8935 2.5592 -2.8751
C 2.2794 2.8100 -2.7348
C 2.6566 4.2691 -2.5416
C 2.1766 4.9437 -1.2535
C 2.4077 4.1483 0.0285
H -0.5472 -1.4207 -0.2879
H -0.5950 -3.4269 1.7749
H -2.5640 -2.1577 2.4757
H -3.2324 -2.2478 0.8460
H -4.2680 -3.9834 2.2934
H -2.6834 -4.6271 2.6814
H -3.9434 -4.5538 -0.0952
H -3.7341 -5.9883 0.8956
H -1.2786 -5.7354 0.7973
H -1.9358 -5.8026 -0.8281
H -0.2340 -3.9888 -0.6021
H -1.8218 -3.3424 -1.0131
H 1.8155 0.5373 2.8349
H 2.8382 2.6646 2.0976
H -0.6859 0.6102 -0.6234
H -0.1043 3.8907 -1.6383
H -0.8572 2.3402 -1.9393
H 2.6927 2.2032 -1.9232
H 2.7175 2.4502 -3.6644
H 3.7502 4.3055 -2.5616
H 2.3072 4.8440 -3.4011
H 1.1361 5.2472 -1.3354
H 2.7363 5.8750 -1.1450
H 3.4740 3.9079 0.0862
H 2.2175 4.8141 0.8740

O=C(NC1CCCCC1)c1ccc2ccccc2c1, C17H19NO

Rotational constants (GHz): 1.064, 0.149, 0.138

38
C17H19NO
O 2.4067 0.3747 -0.0346
C 1.2497 -0.0085 -0.1278
N 0.2282 0.8282 -0.4342
C 0.4418 2.2484 -0.6491
C 0.4341 3.0193 0.6677
C 0.6481 4.5096 0.4251
C -0.3984 5.0636 -0.5361
C -0.4013 4.2838 -1.8470
C -0.6107 2.7923 -1.6039
C 0.8876 -1.4460 0.0823
C 1.8967 -2.4080 -0.1667
C 1.6435 -3.7396 0.0169
C 0.3782 -4.1826 0.4798
C 0.0945 -5.5533 0.6942
C -1.1331 -5.9490 1.1601
C -2.1348 -4.9908 1.4327
C -1.8872 -3.6572 1.2329
C -0.6283 -3.2212 0.7506
C -0.3443 -1.8495 0.5375
H -0.6834 0.4423 -0.6017
H 1.4307 2.3510 -1.1023
H 1.2053 2.6130 1.3224
H -0.5328 2.8595 1.1557
H 1.6448 4.6640 0.0016
H 0.6209 5.0498 1.3720
H -1.3870 4.9906 -0.0726
H -0.2154 6.1214 -0.7288
H -1.1731 4.6637 -2.5175
H 0.5577 4.4287 -2.3526
H -1.6032 2.6334 -1.1664
H -0.5761 2.2394 -2.5444
H 2.8630 -2.0564 -0.4978
H 2.4121 -4.4750 -0.1817
H 0.8656 -6.2835 0.4872
H -1.3383 -6.9973 1.3237
H -3.0976 -5.3139 1.8019
H -2.6513 -2.9196 1.4415
H -1.1129 -1.1252 0.7795

O=C(NC1CCCCC1)c1cccc(OC(F)(F)F)c1, C14H16F3NO2

Rotational constants (GHz): 0.591, 0.147, 0.126

36
C14H16F3NO2
O -2.2830 -0.9608 0.0805
C -1.3769 -0.1553 0.2261
N -0.1545 -0.3217 -0.3326
C 0.1467 -1.4726 -1.1691
C 1.2879 -1.1328 -2.1158
C 1.6230 -2.3233 -3.0092
C 1.9419 -3.5649 -2.1825
C 0.8029 -3.8924 -1.2227
C 0.4827 -2.7000 -0.3280
C -1.5699 1.0944 1.0324
C -2.8703 1.5738 1.1762
C -3.1154 2.7255 1.9115
C -2.0666 3.4053 2.5229
C -0.7833 2.9078 2.3806
O 0.2658 3.5393 3.0612
C 0.9557 4.4556 2.3560
F 1.5613 3.9280 1.2882
F 0.1826 5.4459 1.9119
F 1.8786 4.9638 3.1490
C -0.5144 1.7626 1.6499
H 0.5079 0.4320 -0.2934
H -0.7544 -1.6904 -1.7483
H 2.1704 -0.8649 -1.5237
H 1.0218 -0.2628 -2.7191
H 0.7678 -2.5319 -3.6581
H 2.4609 -2.0728 -3.6604
H 2.1415 -4.4120 -2.8398
H 2.8556 -3.3871 -1.6069
H -0.0892 -4.1602 -1.7963
H 1.0568 -4.7592 -0.6121
H 1.3492 -2.4632 0.2975
H -0.3550 -2.9183 0.3340
H -3.6734 1.0229 0.7089
H -4.1246 3.0965 2.0156
H -2.2317 4.2974 3.1082
H 0.5012 1.3957 1.6076

O=C(NC1CCCCC1)c1cnsc1, C10H14N2OS

Rotational constants (GHz): 2.014, 0.240, 0.227

28
C10H14N2OS
O -0.0864 -2.5061 -0.4986
C 0.6035 -1.6435 -1.0193
N 0.4052 -0.3186 -0.8116
C -0.5895 0.1634 0.1325
C -0.9824 1.5900 -0.2217
C -2.0260 2.1239 0.7546
C -1.5372 2.0291 2.1960
C -1.1443 0.5973 2.5430
C -0.0932 0.0694 1.5726
C 1.7171 -1.9982 -1.9398
C 2.4970 -1.1476 -2.7677
N 3.4335 -1.7251 -3.4939
S 3.4076 -3.3440 -3.1994
C 2.1328 -3.2973 -2.0930
H 1.0856 0.3347 -1.1567
H -1.4578 -0.4892 0.0237
H -1.3582 1.6226 -1.2455
H -0.0897 2.2251 -0.1805
H -2.9425 1.5366 0.6483
H -2.2791 3.1538 0.5015
H -2.3080 2.3887 2.8785
H -0.6685 2.6815 2.3250
H -2.0302 -0.0423 2.4935
H -0.7705 0.5400 3.5657
H 0.8228 0.6625 1.6639
H 0.1600 -0.9673 1.7932
H 2.3765 -0.0769 -2.8648
H 1.7220 -4.1625 -1.5995

O=C(NC1CCCCC1)c1ncccn1, C11H15N3O

Rotational constants (GHz): 1.823, 0.263, 0.246

30
C11H15N3O
O 0.9734 1.5058 -1.5933
C 0.0969 0.6687 -1.4945
N -0.3358 0.1484 -0.3271
C 0.2794 0.5048 0.9360
C -0.7050 0.2800 2.0742
C -0.0788 0.6482 3.4158
C 1.2198 -0.1162 3.6520
C 2.2003 0.1060 2.5053
C 1.5726 -0.2726 1.1684
C -0.6273 0.1156 -2.7099
N -0.3219 0.6626 -3.8835
C -0.9571 0.1626 -4.9424
C -1.8798 -0.8691 -4.8409
C -2.1202 -1.3619 -3.5685
N -1.4997 -0.8743 -2.4944
H -1.0215 -0.5872 -0.3800
H 0.5259 1.5676 0.8731
H -1.6104 0.8627 1.8974
H -0.9947 -0.7768 2.0873
H -0.7876 0.4547 4.2218
H 0.1296 1.7218 3.4280
H 1.6676 0.1876 4.5991
H 0.9981 -1.1847 3.7331
H 3.1128 -0.4689 2.6663
H 2.4913 1.1601 2.4782
H 2.2571 -0.0761 0.3433
H 1.3391 -1.3423 1.1595
H -0.7151 0.6055 -5.8998
H -2.3848 -1.2672 -5.7074
H -2.8242 -2.1655 -3.3972